# Bond lengths and angles of FC(F)(F)O/C=C/[C@H]1C[C@H]1c1cccs1, computed (isolated molecules, atoms numbered as in the SMILES, hydrogens last)

bond: length (Å)
F1-C2: 1.318
C2-F3: 1.337
C2-F4: 1.334
C2-O5: 1.343
O5-C6: 1.392
C6=C7: 1.326
C7-C8: 1.470
C8-C9: 1.508
C9-C10: 1.499
C10-C11: 1.477
C11:C12: 1.368
C12:C13: 1.423
C13:C14: 1.365
C14:S15: 1.712
C10-C8: 1.522
S15:C11: 1.723
C6-H16: 1.081
C7-H17: 1.083
C8-H18: 1.081
C9-H19: 1.079
C9-H20: 1.080
C10-H21: 1.082
C12-H22: 1.079
C13-H23: 1.079
C14-H24: 1.076

angle: value (degrees)
F1-C2-F3: 108.4
F1-C2-F4: 108.7
F1-C2-O5: 108.1
F3-C2-F4: 106.7
F3-C2-O5: 112.3
F4-C2-O5: 112.4
C2-O5-C6: 115.3
O5-C6-C7: 119.4
C6-C7-C8: 122.4
C7-C8-C9: 119.5
C7-C8-C10: 119.6
C9-C8-C10: 59.3
C8-C9-C10: 60.8
C9-C10-C11: 119.8